A distorted molecule: computed positions (Å) and forces (eV/Å, ±0.009); atoms in the order of the SMILES, hydrogens last

# CC[C@@H](C#N)CCC#N

Energy above the relaxed shape: 1.519 eV

atom  x (Å)   y (Å)   z (Å)   Fx (eV/Å)  Fy (eV/Å)  Fz (eV/Å)
C1    1.454   -1.306  -1.851  0.028      0.003      0.037
C2    1.368   -0.207  -0.802  0.006      -0.020     -0.006
C3    0.016   -0.170  -0.085  -0.023     -0.001     0.016
C4    -0.240  -1.443  0.601   0.008      0.022      -0.025
N5    -0.426  -2.428  1.179   -0.004     -0.018     0.012
C6    -0.064  0.977   0.926   -0.045     0.014      0.019
C7    -1.434  1.104   1.593   -0.044     -0.010     -0.010
C8    -2.478  1.396   0.609   17.407     -5.014     18.006
N9    -3.170  1.595   -0.110  -17.368    5.011      -18.015
H10   1.328   -2.289  -1.398  -0.003     0.003      0.000
H11   0.681   -1.181  -2.607  -0.020     0.005      -0.022
H12   2.420   -1.287  -2.350  -0.001     0.004      -0.002
H13   2.157   -0.330  -0.058  -0.012     -0.001     -0.011
H14   1.515   0.769   -1.267  0.002      0.000      -0.001
H15   -0.776  -0.043  -0.830  0.018      -0.007     0.005
H16   0.177   1.904   0.405   0.006      0.004      0.001
H17   0.688   0.826   1.701   0.017      0.000      -0.006
H18   -1.423  1.904   2.331   0.012      -0.018     -0.001
H19   -1.695  0.181   2.111   0.019      0.024      0.004